Bond dissociation enthalpies, computed (isolated molecules, 298.15 K, machine-learned potential, ±0.5 kcal/mol)

COCNCC1CC1:

bond: radicals formed; bond dissociation enthalpy (kcal/mol)
- C-H: COCNCC1[CH]C1 + [H]; 109.0
- C-H: COCNC[C]1CC1 + [H]; 107.5
- N-H: COC[N]CC1CC1 + [H]; 96.8
- C-H: [CH2]OCNCC1CC1 + [H]; 95.8
- C-H: CO[CH]NCC1CC1 + [H]; 94.5
- C-C: [CH2]NCOC + [CH]1CC1; 93.2
- C-H: COCN[CH]C1CC1 + [H]; 92.1
- C-N: [CH2]OC + [NH]CC1CC1; 84.4
- C-O: [CH3] + [O]CNCC1CC1; 83.2
- C-O: C[O] + [CH2]NCC1CC1; 82.7
- C-N: COC[NH] + [CH2]C1CC1; 82.2

CCCC=CC(=O)O:

- C-H: CCCC=[C]C(=O)O + [H]; 112.8
- O-H: CCCC=CC([O])=O + [H]; 109.4
- C-H: CCC[C]=CC(=O)O + [H]; 108.5
- C-O: CCCC=C[C]=O + [OH]; 108.5
- C-C: [CH]=CCCC + O=[C]O; 105.8
- C-C: [CH2]CC + [CH]=CC(=O)O; 103.1
- C-H: [CH2]CCC=CC(=O)O + [H]; 101.5
- C-H: C[CH]CC=CC(=O)O + [H]; 99.1
- C-C: [CH3] + [CH2]CC=CC(=O)O; 90.0
- C-H: CC[CH]C=CC(=O)O + [H]; 83.4
- C-C: [CH2]C + [CH2]C=CC(=O)O; 72.6